Computed heats of reaction (gas phase, 298.15 K, from a machine-learned potential, ±0.7 kcal/mol)

{"reaction": "Cc1ccc(C2CCC(F)CC2)cc1 + nitric acid, O[N+](=O)[O-] = Cc1ccc(C2CCC(F)CC2)c([N+](=O)[O-])c1 + water, O", "type": "nitration of the aromatic ring with nitric acid", "delta_h_kcal_per_mol": -28.5}
{"reaction": "ClC1CCC(Br)CC1 + chlorine, ClCl = ClC1CCC(Br)CC1Cl + hydrogen chloride, Cl", "type": "chlorination of a saturated carbon", "delta_h_kcal_per_mol": -29.5}
{"reaction": "(4-chlorophenyl)cyclohexane, Clc1ccc(C2CCCCC2)cc1 + chlorine, ClCl = Clc1ccc(C2CCCCC2)c(Cl)c1 + hydrogen chloride, Cl", "type": "chlorination of the aromatic ring", "delta_h_kcal_per_mol": -28.4}
{"reaction": "FC(F)(F)C1CCC(C(F)(F)F)CC1 + chlorine, ClCl = FC(F)(F)C1CCC(C(F)(F)F)C(Cl)C1 + hydrogen chloride, Cl", "type": "chlorination of a saturated carbon", "delta_h_kcal_per_mol": -27.7}
{"reaction": "FC(F)(F)C1CCC(Cl)CC1 + chlorine, ClCl = FC(F)(F)C1CCC(Cl)C(Cl)C1 + hydrogen chloride, Cl", "type": "chlorination of a saturated carbon", "delta_h_kcal_per_mol": -28.8}
{"reaction": "FC(F)(F)C1CCC(S)CC1 + chlorine, ClCl = FC(F)(F)C1(Cl)CCC(S)CC1 + hydrogen chloride, Cl", "type": "chlorination of a saturated carbon", "delta_h_kcal_per_mol": -27.8}
{"reaction": "FC(F)(F)C1CCC(c2ccc(Cl)cc2)CC1 + nitric acid, O[N+](=O)[O-] = O=[N+]([O-])c1cc(Cl)ccc1C1CCC(C(F)(F)F)CC1 + water, O", "type": "nitration of the aromatic ring with nitric acid", "delta_h_kcal_per_mol": -26.1}
{"reaction": "trifluoromethylcyclohexane, FC(F)(F)C1CCCCC1 + methane, C = methylcyclohexane, CC1CCCCC1 + fluoroform, FC(F)F", "type": "exchange of groups with methane", "delta_h_kcal_per_mol": 10.0}
{"reaction": "trifluoromethoxycyclohexane, FC(F)(F)OC1CCCCC1 + chlorine, ClCl = FC(F)(F)OC1CCCCC1Cl + hydrogen chloride, Cl", "type": "chlorination of a saturated carbon", "delta_h_kcal_per_mol": -30.0}
{"reaction": "(4-(trifluoromethyl)phenyl)cyclohexane, FC(F)(F)c1ccc(C2CCCCC2)cc1 + chlorine, ClCl = FC(F)(F)c1ccc(C2CCCCC2)cc1Cl + hydrogen chloride, Cl", "type": "chlorination of the aromatic ring", "delta_h_kcal_per_mol": -26.5}
{"reaction": "FC(F)C1CCC(Cl)CC1 + chlorine, ClCl = FC(F)C1CCC(Cl)CC1Cl + hydrogen chloride, Cl", "type": "chlorination of a saturated carbon", "delta_h_kcal_per_mol": -30.2}
{"reaction": "FC1CCC(C2CO2)CC1 + chlorine, ClCl = FC1(Cl)CCC(C2CO2)CC1 + hydrogen chloride, Cl", "type": "chlorination of a saturated carbon", "delta_h_kcal_per_mol": -33.4}